# Tautomers, computed (gas phase, 298.15 K, ±3 kJ/mol)

tautomer A	tautomer B	ΔH (A to B) (kJ/mol)	ΔG (A to B) (kJ/mol)	B at equilibrium (%)
C#Cc1cccc(C(O)=NCC(F)(F)F)c1	C#Cc1cccc(C(=O)NCC(F)(F)F)c1	-58.0	-58.2	>99